## Conformers (computed, isolated molecules, atoms numbered as in the SMILES, hydrogens last, ±0.4 kJ/mol)

### O=C(OC1CCCCC1)[C@@]12CCCCCC[C@@H]1CCO2

conformer: shape, ΔE (kJ/mol)
1: O1-C2-O3-C4 -4°; C2-O3-C4-C5 -81°; O1-C2-C10-C11 -131°; O3 on C4 equatorial, 0.0
2: O1-C2-O3-C4 2°; C2-O3-C4-C5 -156°; O1-C2-C10-C11 -82°; O3 on C4 equatorial, 4.9
3: O1-C2-O3-C4 0°; C2-O3-C4-C5 -83°; O1-C2-C10-C11 -83°; O3 on C4 equatorial, 5.4
4: O1-C2-O3-C4 2°; C2-O3-C4-C5 -158°; O1-C2-C10-C11 123°; O3 on C4 axial, 14.5

### CO[C@@]12CCN[C@@H]1[C@@H](C(F)(F)F)CC[C@@H](SC)S2

1: C1-O2-C3-C4 71°; C7-C8-C9-F10 -72°; C14-C15-S16-C17 -176°, 0.0
2: C1-O2-C3-C4 72°; C7-C8-C9-F10 51°; C14-C15-S16-C17 -69°, 3.6
3: C1-O2-C3-C4 59°; C7-C8-C9-F10 -175°; C14-C15-S16-C17 57°, 7.3
4: C1-O2-C3-C4 47°; C7-C8-C9-F10 -169°; C14-C15-S16-C17 -79°, 8.0
5: C1-O2-C3-C4 61°; C7-C8-C9-F10 175°; C14-C15-S16-C17 -61°, 8.8

### CO[C@@]12CCN[C@@H]1[C@H](C(F)(F)F)CC[C@@H](SC)S2

1: C1-O2-C3-C4 -172°; C7-C8-C9-F10 57°; C14-C15-S16-C17 -60°, 0.0
2: C1-O2-C3-C4 -46°; C7-C8-C9-F10 177°; C14-C15-S16-C17 -171°, 4.4
3: C1-O2-C3-C4 -173°; C7-C8-C9-F10 62°; C14-C15-S16-C17 -170°, 4.8
4: C1-O2-C3-C4 -170°; C7-C8-C9-F10 169°; C14-C15-S16-C17 -170°, 5.2
5: C1-O2-C3-C4 71°; C7-C8-C9-F10 170°; C14-C15-S16-C17 -171°, 7.8

### CO[C@@]12CCN[C@@H]1[C@H](C(F)(F)F)CC[C@H](SC)S2

1: C1-O2-C3-C4 53°; C7-C8-C9-F10 -65°; C14-C15-S16-C17 167°, 0.0
2: C1-O2-C3-C4 56°; C7-C8-C9-F10 -74°; C14-C15-S16-C17 167°, 2.3
3: C1-O2-C3-C4 62°; C7-C8-C9-F10 -74°; C14-C15-S16-C17 53°, 9.5
4: C1-O2-C3-C4 -41°; C7-C8-C9-F10 175°; C14-C15-S16-C17 165°, 18.2
5: C1-O2-C3-C4 51°; C7-C8-C9-F10 -69°; C14-C15-S16-C17 178°, 22.6

### O=C1OC[C@@H](B(O)O)[C@@H]1c1ccc(F)cc1

1: C4-C5-B6-O7 -11°; C5-B6-O7-H20 -179°; C5-B6-O8-H21 -2°; C5-C9-C10-C11 107°, 0.0
2: C4-C5-B6-O7 159°; C5-B6-O7-H20 0°; C5-B6-O8-H21 -179°; C5-C9-C10-C11 172°, 4.0
3: C4-C5-B6-O7 70°; C5-B6-O7-H20 -179°; C5-B6-O8-H21 -1°; C5-C9-C10-C11 4°, 9.4

### O=C1OC[C@@H](B(O)O)[C@H]1c1ccc(F)cc1

1: C4-C5-B6-O7 -37°; C5-B6-O7-H20 -177°; C5-B6-O8-H21 -5°; C5-C9-C10-C11 -74°, 0.0
2: C4-C5-B6-O7 -165°; C5-B6-O7-H20 2°; C5-B6-O8-H21 178°; C5-C9-C10-C11 87°, 1.8
3: C4-C5-B6-O7 -171°; C5-B6-O7-H20 -178°; C5-B6-O8-H21 178°; C5-C9-C10-C11 -92°, 7.5